**Calculated heats of reaction (isolated molecules, 298.15 K, ±0.04 eV)**

reaction	type	ΔH (eV)	ΔG (eV)
Brc1cccc(NCCc2ccccc2)c1 + ClCl = ClC(CNc1cccc(Br)c1)c1ccccc1 + Cl	chlorination of a saturated carbon	-1.297	-1.267
Brc1cccc(NCCc2ccccc2)c1 + C = CCNc1cccc(Br)c1 + Cc1ccccc1	exchange of groups with methane	0.179	-0.005
Brc1cccc(NCCc2ccccc2)c1 + ClCl = Clc1cc(Br)cc(NCCc2ccccc2)c1 + Cl	chlorination of the aromatic ring	-1.271	-1.243
Brc1cccc(NCCc2ccccc2)c1 + O[N+](=O)[O-] = O=[N+]([O-])c1ccc(CCNc2cccc(Br)c2)cc1 + O	nitration of the aromatic ring with nitric acid	-1.324	-1.252